Isomers, computed (gas phase, 298.15 K, machine-learned potential, ±1.3 kJ/mol):

C16H23N3O2S

isomer	enthalpy above the lowest of these (kJ/mol)
CC[C@]12CCNCCC[C@H]1[C@H](OC(=O)c1cnccn1)CS2	8.7
CC[C@]12CCNCCC[C@@H]1[C@H](OC(=O)c1cnccn1)CS2	11.9
CC[C@]12CCNCCC[C@@H]1[C@@H](OC(=O)c1cnccn1)CS2	10.2
CC[C@]12CCNCCC[C@H]1[C@@H](OC(=O)c1cnccn1)CS2	0.0

C14H25FN4O

isomer	enthalpy above the lowest of these (kJ/mol)
C[C@H](c1nc(F)c[nH]1)[C@H]1CCC[C@H](N(C)C)C[C@@H]1NO	6.7
C[C@H](c1nc(F)c[nH]1)[C@H]1CCC[C@@H](N(C)C)C[C@@H]1NO	4.9
C[C@H](c1nc(F)c[nH]1)[C@@H]1CCC[C@H](N(C)C)C[C@H]1NO	11.3
C[C@H](c1nc(F)c[nH]1)[C@H]1CCC[C@H](N(C)C)C[C@H]1NO	0.0